Calculated deprotonation enthalpies of COc1ccc(CCOS(C)(=O)=O)cc1 (gas phase, 298.15 K, machine-learned potential, ±3 kJ/mol):

| ion formed | atom | deprotonation enthalpy (kJ/mol) |
| --- | --- | --- |
| [CH2-]S(=O)(=O)OCCc1ccc(OC)cc1 | C | 1513.2 |